Vibrations (computed, isolated molecules, harmonic):

C=C(C)[C@H](N)C(=O)NCc1cccs1, C10H14N2OS

Vibrational wavenumbers, cm⁻¹: 19, 26, 36, 68, 78, 152, 186, 193, 211, 246, 296, 309, 336, 373, 399, 454, 471, 511, 564, 569, 614, 635, 673, 696, 709, 727, 762, 772, 851, 853, 868, 872, 922, 924, 942, 974, 1008, 1024, 1064, 1076, 1095, 1098, 1129, 1181, 1184, 1253, 1266, 1289, 1322, 1340, 1384, 1389, 1398, 1416, 1447, 1474, 1477, 1484, 1504, 1549, 1576, 1649, 1702, 1737, 3018, 3034, 3076, 3102, 3133, 3134, 3153, 3213, 3226, 3243, 3255, 3506, 3590, 3593
Zero-point energy: 6.266 eV
Entropy at 298.15 K (vibrations below 60 cm^-1 counted as 60): 503.4 J/(mol K)
Rotational constants (GHz): 0.977, 0.382, 0.359

C=C(C)CNC(=O)[C@H](N)C(N)=O, C7H13N3O2

Vibrational wavenumbers, cm⁻¹: 29, 41, 52, 70, 88, 172, 204, 267, 271, 291, 311, 345, 398, 419, 432, 463, 508, 541, 584, 639, 659, 706, 730, 737, 782, 836, 883, 888, 923, 955, 991, 1007, 1059, 1092, 1115, 1136, 1152, 1199, 1260, 1284, 1305, 1324, 1348, 1382, 1405, 1418, 1454, 1479, 1490, 1501, 1572, 1618, 1653, 1709, 1721, 1770, 3034, 3047, 3059, 3095, 3113, 3132, 3142, 3231, 3475, 3516, 3554, 3601, 3696
Zero-point energy: 5.726 eV
Entropy at 298.15 K (vibrations below 60 cm^-1 counted as 60): 476.3 J/(mol K)
Rotational constants (GHz): 1.561, 0.517, 0.498

C=C(C)CNC(=O)[C@H](N)CO, C7H14N2O2

Vibrational wavenumbers, cm⁻¹: 35, 51, 58, 77, 121, 184, 206, 240, 273, 299, 314, 357, 398, 429, 473, 512, 550, 598, 611, 688, 731, 803, 835, 844, 890, 921, 937, 981, 997, 1007, 1059, 1074, 1095, 1116, 1132, 1189, 1243, 1256, 1287, 1324, 1333, 1381, 1398, 1402, 1417, 1429, 1454, 1477, 1489, 1498, 1502, 1569, 1662, 1708, 1724, 3033, 3046, 3060, 3061, 3094, 3112, 3114, 3131, 3142, 3231, 3488, 3583, 3586, 3795
Zero-point energy: 5.896 eV
Entropy at 298.15 K (vibrations below 60 cm^-1 counted as 60): 463.7 J/(mol K)
Rotational constants (GHz): 1.940, 0.614, 0.585

C=C(C)CNC(=O)[C@H](N)[S@](C)=O, C7H14N2O2S

Vibrational wavenumbers, cm⁻¹: 27, 48, 56, 76, 109, 144, 183, 198, 220, 244, 276, 287, 305, 334, 340, 395, 400, 428, 490, 554, 600, 671, 697, 729, 743, 791, 837, 862, 897, 922, 948, 979, 986, 1005, 1058, 1065, 1077, 1095, 1139, 1214, 1248, 1290, 1294, 1325, 1328, 1381, 1396, 1417, 1454, 1461, 1472, 1477, 1489, 1500, 1608, 1635, 1710, 1739, 3036, 3049, 3051, 3059, 3098, 3116, 3132, 3143, 3158, 3168, 3232, 3459, 3490, 3624
Zero-point energy: 5.856 eV
Entropy at 298.15 K (vibrations below 60 cm^-1 counted as 60): 498.6 J/(mol K)
Rotational constants (GHz): 1.412, 0.472, 0.405

C=C(C)CNC(=O)[C@H](N)[S@@](C)=O, C7H14N2O2S

Vibrational wavenumbers, cm⁻¹: 19, 48, 58, 71, 91, 176, 179, 206, 230, 244, 268, 270, 301, 326, 358, 364, 398, 410, 469, 574, 587, 683, 699, 710, 750, 795, 851, 882, 922, 934, 952, 974, 980, 1019, 1028, 1067, 1086, 1110, 1136, 1202, 1231, 1273, 1293, 1299, 1324, 1394, 1411, 1417, 1459, 1464, 1469, 1485, 1490, 1504, 1602, 1652, 1713, 1750, 3025, 3029, 3045, 3047, 3086, 3098, 3133, 3149, 3152, 3173, 3239, 3482, 3508, 3613
Zero-point energy: 5.854 eV
Entropy at 298.15 K (vibrations below 60 cm^-1 counted as 60): 499.9 J/(mol K)
Rotational constants (GHz): 1.437, 0.481, 0.387